Computed enthalpies of homolysis (gas phase, 298.15 K, some bonds left out, from a machine-learned potential, ±0.5 kcal/mol)

**C#CCC(O)=CN(C)C**

bond	radicals formed	enthalpy of homolysis (kcal/mol)
C-H	[C]#CCC(O)=CN(C)C + hydrogen atom ([H])	133.5
C-C	[C]#C + [CH2]C(O)=CN(C)C	112.2
C-O	C#CC[C]=CN(C)C + hydroxyl radical ([OH])	111.0
C-H	C#CCC(O)=[C]N(C)C + hydrogen atom ([H])	107.2
C-N	[CH]=C(O)CC#C + C[N]C	96.5
C-C	C#C[CH2] + CN(C)C=[C]O	94.3
C-H	C#CCC(O)=CN([CH2])C + hydrogen atom ([H])	94.3
C-H	C#C[CH]C(O)=CN(C)C + hydrogen atom ([H])	80.0
O-H	C#CCC([O])=CN(C)C + hydrogen atom ([H])	71.4
C-N	C#CCC(O)=C[N]C + methyl radical ([CH3])	59.5

**c1ccc2onnc2c1**

bond	radicals formed	enthalpy of homolysis (kcal/mol)
C-H	[c]1cccc2nnoc12 + hydrogen atom ([H])	115.6
C-H	[c]1cccc2onnc12 + hydrogen atom ([H])	115.4
C-H	[c]1ccc2onnc2c1 + hydrogen atom ([H])	114.0
C-H	[c]1ccc2nnoc2c1 + hydrogen atom ([H])	113.1

**COC1COC(C)C1**

bond	radicals formed	enthalpy of homolysis (kcal/mol)
C-H	[CH2]C1CC(OC)CO1 + hydrogen atom ([H])	102.6
C-H	COC1[CH]C(C)OC1 + hydrogen atom ([H])	100.5
C-H	CO[C]1COC(C)C1 + hydrogen atom ([H])	95.9
C-H	[CH2]OC1COC(C)C1 + hydrogen atom ([H])	95.8
C-H	COC1CO[C](C)C1 + hydrogen atom ([H])	93.8
C-H	COC1[CH]OC(C)C1 + hydrogen atom ([H])	92.6
C-C	COC1C[CH]OC1 + methyl radical ([CH3])	87.3
C-O	methoxy radical (C[O]) + CC1C[CH]CO1	85.0
C-O	methyl radical ([CH3]) + CC1CC([O])CO1	83.6

**NCOC(=O)COO**

bond	radicals formed	enthalpy of homolysis (kcal/mol)
N-H	[NH]COC(=O)COO + hydrogen atom ([H])	104.0
C-O	NC[O] + O=[C]COO	100.2
C-H	N[CH]OC(=O)COO + hydrogen atom ([H])	97.0
C-N	amino radical ([NH2]) + [CH2]OC(=O)COO	91.3
C-H	NCOC(=O)[CH]OO + hydrogen atom ([H])	90.5
C-O	[CH2]N + [O]C(=O)COO	90.5
O-H	NCOC(=O)CO[O] + hydrogen atom ([H])	90.2
C-O	[CH2]C(=O)OCN + [O]O	66.0
O-O	NCOC(=O)C[O] + hydroxyl radical ([OH])	47.7

**CC(C)C(CO)CF**

bond	radicals formed	enthalpy of homolysis (kcal/mol)
C-F	[CH2]C(CO)C(C)C + fluorine atom ([F])	112.3
O-H	CC(C)C(C[O])CF + hydrogen atom ([H])	104.8
C-H	[CH2]C(C)C(CO)CF + hydrogen atom ([H])	101.1
C-H	CC(C)C([CH]F)CO + hydrogen atom ([H])	99.2
C-H	CC(C)[C](CO)CF + hydrogen atom ([H])	97.0
C-H	C[C](C)C(CO)CF + hydrogen atom ([H])	96.2
C-H	CC(C)C([CH]O)CF + hydrogen atom ([H])	94.1
C-O	[CH2]C(CF)C(C)C + hydroxyl radical ([OH])	93.9
C-C	CC(C)[CH]CO + [CH2]F	90.1
C-C	methyl radical ([CH3]) + C[CH]C(CO)CF	86.6
C-C	isopropyl radical (C[CH]C) + OC[CH]CF	86.3
C-C	CC(C)[CH]CF + [CH2]O	85.0

**CC(=O)N=CO**

bond	radicals formed	enthalpy of homolysis (kcal/mol)
C-O	[CH]=NC(C)=O + hydroxyl radical ([OH])	113.8
C-H	CC(=O)N=[C]O + hydrogen atom ([H])	106.5
O-H	CC(=O)N=C[O] + hydrogen atom ([H])	104.0
C-H	[CH2]C(=O)N=CO + hydrogen atom ([H])	96.7
C-C	methyl radical ([CH3]) + O=[C]N=CO	90.6
C-N	acetyl radical (C[C]=O) + [N]=CO	89.0

**NC(=O)CSCC(N)=O**

bond	radicals formed	enthalpy of homolysis (kcal/mol)
N-H	[NH]C(=O)CSCC(N)=O + hydrogen atom ([H])	114.2
C-N	amino radical ([NH2]) + NC(=O)CSC[C]=O	101.4
C-H	NC(=O)[CH]SCC(N)=O + hydrogen atom ([H])	91.8
C-C	N[C]=O + [CH2]SCC(N)=O	82.2
C-S	[CH2]C(N)=O + NC(=O)C[S]	72.7